# Calculated geometry and vibrations (gas phase, Å, at the energy minimum)

## CN(C)c1cccc(C2CC2)c1, C11H15N

27
CN(C)c1cccc(C2CC2)c1 C11H15N
H -1.4124 0.0223 -0.7908
C 1.1675 1.1604 1.0605
C -1.3817 -2.3551 -1.5075
H 1.3190 -3.4792 -1.0184
H 1.8220 -2.1608 1.0226
C 1.7997 -0.0490 1.3063
C -0.7584 3.5577 1.0090
C 0.1132 -1.2516 0.0549
H -0.3106 4.3931 -0.9992
C 1.2939 -1.2446 0.8130
N -0.4375 -2.4406 -0.4130
H 1.1282 3.6569 -0.1572
H -1.6097 2.3176 -0.6036
H -2.2787 -1.8187 -1.2036
C 0.0533 3.7193 -0.2388
H -1.6734 4.1226 1.0980
H -1.6812 -3.3611 -1.7879
C -0.0010 1.1789 0.2970
C 0.4130 -3.6121 -0.4143
C -0.5097 -0.0180 -0.1995
H 1.5869 2.0762 1.4544
H 2.7100 -0.0680 1.8898
H 0.7122 -3.8686 0.5997
H -0.1508 -4.4511 -0.8123
H -0.2337 3.3852 1.9367
H -0.9629 -1.8549 -2.3891
C -0.7171 2.4433 -0.0066

Harmonic vibrations (cm^-1): 48, 59, 132, 147, 160, 178, 211, 272, 292, 343, 350, 424, 470, 502, 547, 567, 634, 704, 711, 785, 791, 828, 833, 857, 873, 930, 936, 979, 995, 1016, 1050, 1065, 1074, 1086, 1127, 1132, 1135, 1157, 1188, 1203, 1207, 1215, 1247, 1275, 1338, 1358, 1375, 1405, 1449, 1475, 1477, 1491, 1497, 1504, 1516, 1525, 1537, 1542, 1631, 1656, 2980, 2986, 3086, 3090, 3132, 3142, 3145, 3148, 3168, 3176, 3193, 3204, 3226, 3231, 3244
Zero-point energy: 6.426 eV
Entropy at 298.15 K (vibrations below 60 cm^-1 counted as 60): 442.8 J/(mol K)
Rotational constants (GHz): 2.087, 0.530, 0.440

## COC(=O)c1cccc(C(C)(C)C)c1, C12H16O2

30
COC(=O)c1cccc(C(C)(C)C)c1 C12H16O2
C -3.5552 -3.1064 -2.0549
C 2.6541 -0.2133 1.0645
H 2.3359 -0.4721 2.0747
C -2.3438 0.0376 0.4020
H -4.6296 -3.1681 -1.9269
C 2.3654 1.3573 -0.8605
H -3.0771 -4.0331 -1.7491
H 1.8332 2.2279 -1.2446
H -2.6102 1.6379 1.7981
H 3.4326 1.5830 -0.8509
C 2.2037 2.1930 1.4693
O -1.0399 -2.4461 -1.9088
H 1.9139 1.9920 2.5009
C -1.9015 1.0734 1.2087
C 1.8886 1.0126 0.5546
H 0.6231 -0.9312 -0.8888
H 3.2773 2.3815 1.4556
H 2.2020 0.5305 -1.5502
C -1.8080 -1.8002 -1.2381
O -3.1311 -2.0280 -1.2164
H 1.7013 3.1023 1.1382
C -1.4111 -0.6762 -0.3505
H -0.2366 2.2102 1.9055
H -3.3904 -0.2196 0.3499
H 2.4907 -1.0806 0.4261
C -0.0614 -0.3490 -0.2879
C 0.3983 0.6934 0.5198
H 3.7246 -0.0041 1.0844
C -0.5471 1.3969 1.2668
H -3.3015 -2.9018 -3.0915

Harmonic vibrations (cm^-1): 39, 41, 102, 113, 130, 160, 210, 220, 233, 269, 297, 318, 323, 335, 348, 382, 387, 439, 459, 509, 541, 579, 672, 713, 748, 769, 829, 836, 889, 938, 947, 954, 957, 964, 1003, 1017, 1027, 1048, 1055, 1115, 1134, 1160, 1186, 1196, 1225, 1245, 1247, 1294, 1319, 1333, 1346, 1401, 1401, 1431, 1462, 1481, 1488, 1491, 1496, 1496, 1509, 1510, 1514, 1521, 1529, 1631, 1655, 1777, 3028, 3029, 3033, 3065, 3104, 3104, 3109, 3111, 3116, 3119, 3147, 3179, 3188, 3201, 3212, 3224
Zero-point energy: 6.966 eV
Entropy at 298.15 K (vibrations below 60 cm^-1 counted as 60): 490.1 J/(mol K)
Rotational constants (GHz): 1.448, 0.373, 0.317

## COc1cccc(Br)c1, C7H7BrO

16
COc1cccc(Br)c1 C7H7BrO
Br -2.3855 -1.0452 -2.3673
H 1.8125 1.6796 -1.4289
H 3.3374 1.3708 -0.5702
H 0.2481 0.0582 -1.7982
O 1.7137 0.7168 0.4077
C -1.4880 -0.6345 -0.7542
H -3.1189 -1.2797 0.4784
C 2.3666 0.9599 -0.8243
C -0.2023 -0.1054 -0.8330
C -0.1581 -0.0259 1.5836
C 0.4619 0.1988 0.3521
H 2.4986 0.0359 -1.3891
C -2.1224 -0.8674 0.4518
H -1.9091 -0.7281 2.5803
C -1.4352 -0.5542 1.6250
H 0.3808 0.2204 2.4863

Harmonic vibrations (cm^-1): 94, 154, 158, 219, 282, 312, 323, 448, 457, 560, 573, 672, 693, 790, 857, 859, 898, 988, 1009, 1076, 1091, 1121, 1176, 1183, 1215, 1286, 1300, 1353, 1454, 1482, 1508, 1517, 1523, 1621, 1647, 3025, 3094, 3162, 3195, 3214, 3223, 3234
Zero-point energy: 3.350 eV
Entropy at 298.15 K (vibrations below 60 cm^-1 counted as 60): 383.5 J/(mol K)
Rotational constants (GHz): 2.091, 0.643, 0.493